Reaction energies, calculated (isolated molecules, 298.15 K, machine-learned potential, ±2 kJ/mol)

| reaction | ΔH (kJ/mol) |
| --- | --- |
| C=CC(C)(N)O + hydrogen chloride, Cl ⇌ CC(Cl)C(C)(N)O | -80 |